# Computed bond dissociation enthalpies (gas phase, 298.15 K, ±1.9 kJ/mol)

## O=CC(O)C=CO

bond: radicals formed; bond dissociation enthalpy (kJ/mol)
C-H: O=C[C](O)C=CO + [H]; 279.0
C-C: [CH]=O + O[CH]C=CO; 281.1
C-O: O=C[CH]C=CO + [OH]; 285.8
C-C: O=C[CH]O + [CH]=CO; 357.4
O-H: [O]C=CC(O)C=O + [H]; 358.8
C-H: O=[C]C(O)C=CO + [H]; 385.6
C-H: O=CC(O)C=[C]O + [H]; 463.2
O-H: [O]C(C=O)C=CO + [H]; 468.1
C-O: [CH]=CC(O)C=O + [OH]; 472.2
C-H: O=CC(O)[C]=CO + [H]; 477.3

## O=CC=CC(Cl)C=O

C-Cl: O=C[CH]C=CC=O + [Cl]; 251.7
C-C: O=CC=C[CH]Cl + [CH]=O; 258.2
C-H: O=CC=C[C](Cl)C=O + [H]; 312.9
C-C: [CH]=CC=O + O=C[CH]Cl; 373.8
C-H: O=[C]C=CC(Cl)C=O + [H]; 379.9
C-H: O=[C]C(Cl)C=CC=O + [H]; 384.4
C-C: [CH]=O + [CH]=CC(Cl)C=O; 405.0
C-H: O=CC=[C]C(Cl)C=O + [H]; 458.8
C-H: O=C[C]=CC(Cl)C=O + [H]; 463.0

## O=CCC=CC(F)F

C-C: [CH]=O + [CH2]C=CC(F)F; 287.0
C-H: O=C[CH]C=CC(F)F + [H]; 339.5
C-H: O=[C]CC=CC(F)F + [H]; 374.7
C-H: O=CCC=C[C](F)F + [H]; 382.0
C-C: [CH2]C=O + [CH]=CC(F)F; 395.0
C-C: [CH]=CCC=O + F[CH]F; 440.5
C-F: O=CCC=C[CH]F + [F]; 442.0
C-H: O=CC[C]=CC(F)F + [H]; 459.6
C-H: O=CCC=[C]C(F)F + [H]; 470.8

## O=CCC=CCCO

C-C: [CH]=O + [CH2]C=CCCO; 292.6
C-C: [CH2]C=CCC=O + [CH2]O; 310.7
C-H: O=C[CH]C=CCCO + [H]; 340.5
C-H: O=CCC=C[CH]CO + [H]; 366.9
C-H: O=[C]CC=CCCO + [H]; 375.9
C-H: O=CCC=CC[CH]O + [H]; 395.7
C-C: [CH2]C=O + [CH]=CCCO; 397.5
C-O: [CH2]CC=CCC=O + [OH]; 406.0
C-C: [CH]=CCC=O + [CH2]CO; 433.0
O-H: [O]CCC=CCC=O + [H]; 447.7
C-H: O=CCC=[C]CCO + [H]; 452.7
C-H: O=CC[C]=CCCO + [H]; 455.8